Computed reaction thermochemistry (isolated molecules, 298.15 K, from a machine-learned potential, ±0.6 kcal/mol):

reaction                                                                                         type                                             ΔH (kcal/mol)
CSCN(C)C=CN + chlorine (ClCl) ⇌ CSCN(C=CN)CCl + hydrogen chloride (Cl)                           chlorination of a saturated carbon               -30.9
Cc1ccc(C=CN(C)C)cc1 + nitric acid (O[N+](=O)[O-]) ⇌ Cc1ccc(C=CN(C)C)cc1[N+](=O)[O-] + water (O)  nitration of the aromatic ring with nitric acid  -30.0
C#CC=CN=[N+]=[N-] + acetylene (C#C) ⇌ C#CC=Cn1ccnn1                                              addition of acetylene to the azide               -64.0
C#CCC=CN=[N+]=[N-] + hydrogen ([H][H]) ⇌ C#CCC=CN + nitrogen (N#N)                               reduction of the azide with hydrogen             -78.7
C=C(C)C=CN=[N+]=[N-] + water (O) ⇌ CC(C)(O)C=CN=[N+]=[N-]                                        addition of water to the C=C bond                -8.3
C=CC=CN=[N+]=[N-] + bromine (BrBr) ⇌ [N-]=[N+]=NC=CC(Br)CBr                                      addition of bromine to the C=C bond              -24.9
C=CCC=CN=[N+]=[N-] + bromine (BrBr) ⇌ [N-]=[N+]=NC=CCC(Br)CBr                                    addition of bromine to the C=C bond              -30.4
CC#CC=CN=[N+]=[N-] + methane (C) ⇌ C=CN=[N+]=[N-] + CC#CC                                        exchange of groups with methane                  6.2